Calculated bond lengths and angles (gas phase, atoms numbered as in the SMILES, hydrogens last):

CCCN(CCC)[C@@]1(/C=N\O)CN[C@@H](N)C1:

bond: length (Å)
C1-C2: 1.522
C2-C3: 1.523
C3-N4: 1.476
N4-C5: 1.466
C5-C6: 1.523
C6-C7: 1.522
N4-C8: 1.479
C8-C9: 1.517
C9=N10: 1.277
N10-O11: 1.405
C8-C12: 1.543
C12-N13: 1.459
N13-C14: 1.481
C14-N15: 1.448
C14-C16: 1.540
C16-C8: 1.537
C1-H17: 1.091
C1-H18: 1.088
C1-H19: 1.091
C2-H20: 1.091
C2-H21: 1.091
C3-H22: 1.096
C3-H23: 1.091
C5-H24: 1.099
C5-H25: 1.087
C6-H26: 1.092
C6-H27: 1.092
C7-H28: 1.089
C7-H29: 1.089
C7-H30: 1.091
C9-H31: 1.085
O11-H32: 0.960
C12-H33: 1.092
C12-H34: 1.082
N13-H35: 1.012
C14-H36: 1.090
N15-H37: 1.014
N15-H38: 1.012
C16-H39: 1.091
C16-H40: 1.087

angle: value (degrees)
C1-C2-C3: 111.1
C2-C3-N4: 114.2
C3-N4-C5: 109.9
C3-N4-C8: 113.3
C5-N4-C8: 113.9
N4-C5-C6: 112.4
C5-C6-C7: 112.9
N4-C8-C9: 111.7
N4-C8-C12: 111.8
N4-C8-C16: 108.9
C9-C8-C12: 115.1
C9-C8-C16: 110.1
C12-C8-C16: 98.2
C8-C9-N10: 130.9

CCCN(CCC)[C@@]1(/C=N\O)CN[C@H](N)C1:

bond: length (Å)
C1-C2: 1.523
C2-C3: 1.530
C3-N4: 1.459
N4-C5: 1.460
C5-C6: 1.524
C6-C7: 1.521
N4-C8: 1.461
C8-C9: 1.529
C9=N10: 1.277
N10-O11: 1.406
C8-C12: 1.534
C12-N13: 1.454
N13-C14: 1.474
C14-N15: 1.449
C14-C16: 1.537
C16-C8: 1.542
C1-H17: 1.088
C1-H18: 1.091
C1-H19: 1.091
C2-H20: 1.091
C2-H21: 1.090
C3-H22: 1.093
C3-H23: 1.091
C5-H24: 1.097
C5-H25: 1.089
C6-H26: 1.092
C6-H27: 1.092
C7-H28: 1.089
C7-H29: 1.089
C7-H30: 1.091
C9-H31: 1.085
O11-H32: 0.959
C12-H33: 1.097
C12-H34: 1.091
N13-H35: 1.009
C14-H36: 1.093
N15-H37: 1.012
N15-H38: 1.014
C16-H39: 1.083
C16-H40: 1.090

angle: value (degrees)
C1-C2-C3: 110.4
C2-C3-N4: 118.5
C3-N4-C5: 113.5
C3-N4-C8: 116.2
C5-N4-C8: 114.5
N4-C5-C6: 112.6
C5-C6-C7: 113.0
N4-C8-C9: 115.1
N4-C8-C12: 111.2
N4-C8-C16: 111.6
C9-C8-C12: 106.0
C9-C8-C16: 112.5
C12-C8-C16: 99.2
C8-C9-N10: 132.7

CCCN(CCC)c1c(C)cc(C=O)cc1[N+](=O)[O-]:

bond: length (Å)
C1-C2: 1.522
C2-C3: 1.521
C3-N4: 1.464
N4-C5: 1.461
C5-C6: 1.523
C6-C7: 1.522
N4-C8: 1.401
C8:C9: 1.418
C9-C10: 1.500
C9:C11: 1.385
C11:C12: 1.397
C12-C13: 1.476
C13=O14: 1.210
C12:C15: 1.385
C15:C16: 1.387
C16-N17: 1.463
N17=O18: 1.223
N17-O19: 1.224
C16:C8: 1.399
C1-H20: 1.088
C1-H21: 1.090
C1-H22: 1.090
C2-H23: 1.091
C2-H24: 1.091
C3-H25: 1.098
C3-H26: 1.091
C5-H27: 1.095
C5-H28: 1.091
C6-H29: 1.091
C6-H30: 1.091
C7-H31: 1.089
C7-H32: 1.089
C7-H33: 1.091
C10-H34: 1.089
C10-H35: 1.091
C10-H36: 1.087
C11-H37: 1.082
C13-H38: 1.104
C15-H39: 1.082

angle: value (degrees)
C1-C2-C3: 110.8
C2-C3-N4: 114.0
C3-N4-C5: 114.5
C3-N4-C8: 115.7
C5-N4-C8: 120.0
N4-C5-C6: 113.3
C5-C6-C7: 113.1
N4-C8-C9: 118.5
N4-C8-C16: 124.4
C9-C8-C16: 117.0
C8-C9-C10: 120.2
C8-C9-C11: 119.6
C10-C9-C11: 120.2
C9-C11-C12: 121.8

CCCN(CS)/C(=N\O)c1cncnc1NC(C)=O:

bond: length (Å)
C1-C2: 1.522
C2-C3: 1.523
C3-N4: 1.466
N4-C5: 1.455
C5-S6: 1.818
N4-C7: 1.388
C7=N8: 1.289
N8-O9: 1.407
C7-C10: 1.482
C10:C11: 1.384
C11:N12: 1.338
N12:C13: 1.327
C13:N14: 1.334
N14:C15: 1.329
C15-N16: 1.376
N16-C17: 1.390
C17-C18: 1.497
C17=O19: 1.216
C15:C10: 1.413
C1-H20: 1.091
C1-H21: 1.089
C1-H22: 1.089
C2-H23: 1.092
C2-H24: 1.093
C3-H25: 1.093
C3-H26: 1.089
C5-H27: 1.090
C5-H28: 1.083
S6-H29: 1.342
O9-H30: 0.960
C11-H31: 1.082
C13-H32: 1.082
N16-H33: 1.012
C18-H34: 1.085
C18-H35: 1.087
C18-H36: 1.087

angle: value (degrees)
C1-C2-C3: 113.5
C2-C3-N4: 114.0
C3-N4-C5: 119.4
C3-N4-C7: 116.8
C5-N4-C7: 120.6
N4-C5-S6: 113.0
N4-C7-N8: 128.5
N4-C7-C10: 117.6
N8-C7-C10: 113.9
C7-N8-O9: 112.4
C7-C10-C11: 120.5
C7-C10-C15: 123.6
C11-C10-C15: 115.8
C10-C11-N12: 123.6